Enthalpies of isomers, computed (gas phase, 298.15 K)

C10H12N2O2 (±1 kJ/mol)

{"isomer": "C/N=C(\\CC(=O)OC)c1ccncc1", "delta_h_relative_to_the_lowest_isomer_listed_kj_per_mol": 0}
{"isomer": "C/N=C(/CC(=O)OC)c1ccncc1", "delta_h_relative_to_the_lowest_isomer_listed_kj_per_mol": 3}

C14H18O4 (±3 kJ/mol)

{"isomer": "COc1ccc([C@@H](CCC(C)=O)OC(C)=O)cc1", "delta_h_relative_to_the_lowest_isomer_listed_kj_per_mol": 0}
{"isomer": "C=C[C@@H](CCO)OC(=O)Cc1ccc(OC)cc1", "delta_h_relative_to_the_lowest_isomer_listed_kj_per_mol": 88}
{"isomer": "C=C[C@@H](OC(=O)CCCO)c1ccc(OC)cc1", "delta_h_relative_to_the_lowest_isomer_listed_kj_per_mol": 92}